## Acidities of COCC(=O)NCc1ccccc1 (calculated, isolated molecules, 298.15 K, ±2 kJ/mol)

{"ion_formed": "COCC(=O)[N-]Cc1ccccc1", "atom": "N", "deprotonation_enthalpy_kj_per_mol": 1486}
{"ion_formed": "CO[CH-]C(=O)NCc1ccccc1", "atom": "C", "deprotonation_enthalpy_kj_per_mol": 1562}